Conformers (calculated, gas phase, atoms numbered as in the SMILES, hydrogens last, ±0.004 eV)

CN(C[N+](=O)[O-])C(=O)Cc1ccccc1:

| conformer | shape | energy above the lowest (eV) |
| --- | --- | --- |
| 1 | C1-N2-C3-N4 79°; N2-C3-N4-O5 -179°; C1-N2-C7-O8 -167°; N2-C7-C9-C10 -72°; C7-C9-C10-C11 -36° | 0.000 |
| 2 | C1-N2-C3-N4 79°; N2-C3-N4-O5 -178°; C1-N2-C7-O8 -170°; N2-C7-C9-C10 75°; C7-C9-C10-C11 46° | 0.009 |
| 3 | C1-N2-C3-N4 77°; N2-C3-N4-O5 -176°; C1-N2-C7-O8 -170°; N2-C7-C9-C10 72°; C7-C9-C10-C11 -142° | 0.009 |
| 4 | C1-N2-C3-N4 74°; N2-C3-N4-O5 -178°; C1-N2-C7-O8 4°; N2-C7-C9-C10 78°; C7-C9-C10-C11 54° | 0.029 |

CN(C[SiH3])C(=O)CC(F)(F)F:

| conformer | shape | energy above the lowest (eV) |
| --- | --- | --- |
| 1 | C1-N2-C3-Si4 89°; C1-N2-C5-O6 -176°; N2-C5-C7-C8 -89°; C5-C7-C8-F9 64° | 0.000 |
| 2 | C1-N2-C3-Si4 92°; C1-N2-C5-O6 -180°; N2-C5-C7-C8 84°; C5-C7-C8-F9 55° | 0.002 |
| 3 | C1-N2-C3-Si4 -88°; C1-N2-C5-O6 0°; N2-C5-C7-C8 95°; C5-C7-C8-F9 -62° | 0.036 |
| 4 | C1-N2-C3-Si4 92°; C1-N2-C5-O6 -179°; N2-C5-C7-C8 -180°; C5-C7-C8-F9 -61° | 0.048 |

CN(C[SiH3])C(=O)CC(N)=O:

| conformer | shape | energy above the lowest (eV) |
| --- | --- | --- |
| 1 | C1-N2-C3-Si4 88°; C1-N2-C5-O6 -174°; N2-C5-C7-C8 -92°; C5-C7-C8-N9 -57°; C7-C8-N9-H21 12° | 0.000 |
| 2 | C1-N2-C3-Si4 -90°; C1-N2-C5-O6 -2°; N2-C5-C7-C8 92°; C5-C7-C8-N9 61°; C7-C8-N9-H21 -171° | 0.017 |
| 3 | C1-N2-C3-Si4 88°; C1-N2-C5-O6 176°; N2-C5-C7-C8 89°; C5-C7-C8-N9 60°; C7-C8-N9-H21 -13° | 0.024 |
| 4 | C1-N2-C3-Si4 91°; C1-N2-C5-O6 -179°; N2-C5-C7-C8 169°; C5-C7-C8-N9 21°; C7-C8-N9-H21 -14°; hydrogen bond N9-H···O6 1.87 Å | 0.031 |

CN(C[SiH3])C(=O)CCN:

| conformer | shape | energy above the lowest (eV) |
| --- | --- | --- |
| 1 | C1-N2-C3-Si4 -92°; C1-N2-C5-O6 -179°; N2-C5-C7-C8 -175°; C5-C7-C8-N9 66°; C7-C8-N9-H22 -73° | 0.000 |
| 2 | C1-N2-C3-Si4 -92°; C1-N2-C5-O6 -179°; N2-C5-C7-C8 177°; C5-C7-C8-N9 -67°; C7-C8-N9-H22 -171°; hydrogen bond N9-H···O6 2.29 Å | 0.001 |
| 3 | C1-N2-C3-Si4 85°; C1-N2-C5-O6 0°; N2-C5-C7-C8 171°; C5-C7-C8-N9 -65°; C7-C8-N9-H22 -170° | 0.028 |
| 4 | C1-N2-C3-Si4 92°; C1-N2-C5-O6 178°; N2-C5-C7-C8 -180°; C5-C7-C8-N9 66°; C7-C8-N9-H22 59° | 0.039 |
| 5 | C1-N2-C3-Si4 91°; C1-N2-C5-O6 -180°; N2-C5-C7-C8 175°; C5-C7-C8-N9 -64°; C7-C8-N9-H22 60° | 0.040 |

CN(C[SiH3])C(=O)CCc1ccccc1:

| conformer | shape | energy above the lowest (eV) |
| --- | --- | --- |
| 1 | C1-N2-C3-Si4 87°; C1-N2-C5-O6 -169°; N2-C5-C7-C8 -105°; C5-C7-C8-C9 68°; C7-C8-C9-C10 87° | 0.000 |
| 2 | C1-N2-C3-Si4 -75°; C1-N2-C5-O6 168°; N2-C5-C7-C8 111°; C5-C7-C8-C9 -67°; C7-C8-C9-C10 90° | 0.013 |
| 3 | C1-N2-C3-Si4 92°; C1-N2-C5-O6 172°; N2-C5-C7-C8 103°; C5-C7-C8-C9 -63°; C7-C8-C9-C10 -89° | 0.022 |
| 4 | C1-N2-C3-Si4 -93°; C1-N2-C5-O6 0°; N2-C5-C7-C8 109°; C5-C7-C8-C9 -65°; C7-C8-C9-C10 -91° | 0.035 |
| 5 | C1-N2-C3-Si4 91°; C1-N2-C5-O6 -176°; N2-C5-C7-C8 162°; C5-C7-C8-C9 -76°; C7-C8-C9-C10 92° | 0.065 |